Bond dissociation enthalpies of Brc1ncc(C2CC2)cn1 (computed, isolated molecules, 298.15 K, ±2 kJ/mol)

bond	radicals formed	bond dissociation enthalpy (kJ/mol)
C-Br	bromine atom, [Br] + [c]1ncc(C2CC2)cn1	327
C-H	Brc1ncc([C]2CC2)cn1 + hydrogen atom, [H]	411
C-H	Brc1n[c]c(C2CC2)cn1 + hydrogen atom, [H]	449
C-H	Brc1ncc(C2[CH]C2)cn1 + hydrogen atom, [H]	454
C-C	Brc1nc[c]cn1 + [CH]1CC1	483